Calculated tautomers (gas phase, 298.15 K, machine-learned potential, ±0.3 kcal/mol)

tautomer A: tautomer B | ΔH (A to B) (kcal/mol) | ΔG (A to B) (kcal/mol)
- NCOC(=O)C=CO: NCOC(=O)CC=O | 3.7 | 2.1
- NCOC(O)=CCO: NCOC(=O)CCO | -26.8 | -26.3
- NCOC(O)=CF: NCOC(=O)CF | -25.6 | -26.2
- NCOC(O)C=S: NCOC(=O)CS | -27.0 | -27.7
- NCOC(O)=CS: NCOC(=O)CS | -20.6 | -20.9
- NCOC(O)=C[N+](=O)[O-]: NCOC(=O)C[N+](=O)[O-] | -9.8 | -11.0
- NCOC(=O)C=[N+]([O-])O: NCOC(=O)C[N+](=O)[O-] | -5.4 | -6.6
- NCOC(O)=C=[N+]([O-])O: NCOC(=O)C[N+](=O)[O-] | -58.7 | -58.7
- OC(=CBr)OCBr: O=C(CBr)OCBr | -21.5 | -21.9
- OC(=CBr)OCCl: O=C(CBr)OCCl | -21.7 | -22.0
- OC(=CBr)OCF: O=C(CBr)OCF | -21.8 | -22.3